Distorted molecules: computed positions (Å) and forces (meV/Å, ±9); atoms in the order of the SMILES, hydrogens last

COC(=O)[C@@H]1C=CCC[C@@H]1OC(F)(F)F

Energy above the relaxed shape: 681 meV

atom x y z Fx Fy Fz
C1 -1.788 -2.835 -1.478 17 -94 1839
O2 -1.515 -1.751 -0.503 -465 -1762 -1185
C3 -1.337 -0.605 -1.094 436 2655 -2732
O4 -1.386 -0.359 -2.317 -94 -1186 2805
C5 -1.041 0.472 -0.068 2565 1040 -1975
C6 -0.747 1.870 -0.737 1329 -1997 2541
C7 0.227 2.661 -0.261 -1463 246 -2007
C8 1.077 2.377 0.863 691 -1737 962
C9 0.531 1.209 1.697 2323 -391 -334
C10 0.117 0.043 0.844 235 -3 -1193
O11 1.247 -0.360 -0.080 -1473 1490 988
C12 1.997 -1.344 0.341 -1112 -1295 1442
F13 2.946 -1.524 -0.501 1634 -193 -860
F14 1.287 -2.510 0.399 259 206 231
F15 2.520 -1.194 1.601 -331 154 -943
H16 -1.858 -3.716 -0.841 -202 97 -149
H17 -2.707 -2.631 -1.994 -223 102 -216
H18 -0.964 -2.967 -2.140 511 263 -513
H19 -1.877 0.569 0.522 -2033 139 1535
H20 -1.293 2.079 -1.587 -1001 554 -1513
H21 0.397 3.579 -0.798 87 277 -112
H22 2.095 2.116 0.554 -91 28 -240
H23 1.199 3.232 1.473 7 960 793
H24 -0.295 1.499 2.258 -1612 611 909
H25 1.301 0.904 2.417 -181 -58 -163
H26 -0.185 -0.832 1.411 187 -107 87

C=C(C)[C@@H](O)/C=C/C(=O)[S@](C)=O

Energy above the relaxed shape: 411 meV

atom x y z Fx Fy Fz
C1 -2.308 -2.212 -1.925 2390 32 1658
C2 -1.152 -1.577 -1.553 -2319 272 -370
C3 -0.549 -0.452 -2.358 62 -2430 -1688
C4 -0.559 -1.844 -0.195 -178 -466 -289
O5 0.761 -2.290 -0.332 1024 -211 138
C6 -0.564 -0.618 0.659 -2615 -609 -132
C7 0.477 -0.022 1.170 2389 1369 408
C8 0.308 1.239 1.977 2175 -2528 -961
O9 -0.702 1.717 2.327 -2265 1349 740
S10 1.917 1.927 2.588 -357 215 622
C11 1.622 3.458 1.754 -484 722 -1549
O12 3.057 1.272 1.934 333 -344 -326
H13 -2.747 -2.069 -2.860 -640 394 -1271
H14 -2.709 -3.002 -1.301 -57 108 22
H15 -0.638 0.484 -1.914 -296 1595 869
H16 0.502 -0.669 -2.490 405 148 47
H17 -0.977 -0.446 -3.383 70 157 697
H18 -1.175 -2.614 0.297 52 203 18
H19 0.821 -3.071 -0.893 -349 268 143
H20 -1.587 -0.241 0.912 918 -229 -302
H21 1.519 -0.328 0.954 -828 121 214
H22 1.587 3.297 0.639 173 34 1114
H23 0.677 3.910 2.064 61 -260 148
H24 2.420 4.141 1.996 339 94 50

COCC[C@@](O)(Cl)C#N

Energy above the relaxed shape: 249 meV

atom x y z Fx Fy Fz
C1 1.746 1.890 -0.414 3 -45 61
O2 0.520 1.199 -0.259 -320 -222 71
C3 0.575 0.255 0.800 -111 -555 486
C4 -0.730 -0.562 0.905 -446 4271 -4304
C5 -1.063 -1.223 -0.467 7 -429 626
O6 -1.243 -0.378 -1.529 94 96 381
Cl7 0.271 -2.429 -0.816 20 -31 -65
C8 -2.285 -2.029 -0.305 64 25 -120
N9 -3.249 -2.636 -0.117 -85 -51 31
H10 1.625 2.580 -1.241 -17 7 -14
H11 1.986 2.447 0.494 -1 -4 0
H12 2.557 1.193 -0.632 6 -4 -5
H13 1.412 -0.429 0.640 61 55 -5
H14 0.729 0.773 1.751 66 59 0
H15 -1.558 0.184 1.034 531 -748 242
H16 -0.699 -1.233 1.648 123 -2426 2614
H17 -0.593 0.338 -1.425 5 1 3

CP(C)[C@@H]1CC[C@@H](N)C1=O

Energy above the relaxed shape: 147 meV

atom x y z Fx Fy Fz
C1 0.720 -1.940 1.048 -11 19 -18
P2 -0.983 -1.307 1.338 11 -10 -3
C3 -0.704 -0.433 2.926 3 -18 3
C4 -1.020 0.123 0.150 -4 9 12
C5 -1.314 -0.323 -1.295 31 -38 4
C6 -0.507 0.640 -2.174 1599 -3053 205
C7 0.783 0.834 -1.384 56 -110 3
N8 1.564 2.004 -1.713 -16 5 -25
C9 0.269 0.913 0.045 -22 -18 -8
O10 0.808 1.547 0.922 6 11 14
H11 1.483 -1.179 1.219 9 1 2
H12 0.811 -2.325 0.033 -2 -3 -2
H13 0.896 -2.771 1.730 0 -12 15
H14 -0.516 -1.178 3.699 -4 4 -6
H15 0.135 0.258 2.870 12 14 0
H16 -1.602 0.117 3.201 -13 4 4
H17 -1.793 0.800 0.522 6 -3 6
H18 -2.378 -0.312 -1.518 -7 3 -3
H19 -0.965 -1.347 -1.451 -6 -11 9
H20 -0.966 1.530 -2.245 -1698 3253 -256
H21 -0.340 0.262 -3.181 39 -72 15
H22 1.354 -0.109 -1.427 5 14 16
H23 2.251 1.803 -2.424 0 4 7
H24 2.051 2.317 -0.882 4 9 7